Relaxed molecules, calculated positions (Å). Atoms in the order of the SMILES, hydrogens last

atom x y z
Cl1 3.197 2.519 0.422
C2 1.496 2.477 1.004
C3 0.998 1.079 1.065
C4 -0.035 0.644 0.345
C5 -0.559 -0.757 0.383
C6 -0.523 -1.387 -0.983
C7 -1.580 -2.282 -1.441
O8 -1.522 -0.927 -1.896
H9 1.513 2.952 1.981
H10 0.913 3.080 0.315
H11 1.520 0.407 1.738
H12 -0.535 1.326 -0.336
H13 -1.596 -0.760 0.726
H14 0.029 -1.358 1.079
H15 0.460 -1.488 -1.430
H16 -1.367 -3.026 -2.197
H17 -2.406 -2.501 -0.776

Bonds of each atom but hydrogen, with their lengths:
Cl1: C2 1.798
C2: Cl1 1.798, C3 1.485, H9 1.086, H10 1.085
C3: C2 1.485, C4 1.332, H11 1.085
C4: C3 1.332, C5 1.496, H12 1.086
C5: C4 1.496, C6 1.505, H13 1.092, H14 1.091
C6: C5 1.505, C7 1.459, O8 1.429, H15 1.085
C7: C6 1.459, O8 1.431, H16 1.082, H17 1.083
O8: C6 1.429, C7 1.431

Double bond: C3=C4

SMILES: ClC/C=C/C[C@H]1CO1

---

atom x y z
C1 -2.269 -4.664 2.344
C2 -2.391 -3.814 1.327
C3 -2.864 -2.401 1.477
O4 -1.964 -1.461 0.914
C5 -0.769 -1.355 1.650
C6 0.141 -0.357 1.018
C7 -0.149 0.322 -0.096
C8 0.717 1.303 -0.758
C9 1.993 1.641 -0.290
C10 2.774 2.572 -0.953
C11 2.269 3.173 -2.098
N12 3.091 4.159 -2.803
O13 4.199 4.404 -2.348
O14 2.621 4.679 -3.806
C15 1.011 2.869 -2.593
C16 0.245 1.933 -1.914
H17 -2.499 -4.358 3.358
H18 -1.950 -5.685 2.194
H19 -2.152 -4.129 0.317
H20 -3.799 -2.257 0.936
H21 -3.040 -2.175 2.535
H22 -0.261 -2.324 1.712
H23 -0.990 -1.049 2.682
H24 1.085 -0.216 1.531
H25 -1.108 0.141 -0.565
H26 2.388 1.172 0.600
H27 3.758 2.838 -0.602
H28 0.654 3.359 -3.485
H29 -0.740 1.683 -2.285

Bonds of each atom but hydrogen, with their lengths:
C1: C2 1.331, H17 1.084, H18 1.080
C2: C1 1.331, C3 1.498, H19 1.085
C3: C2 1.498, O4 1.418, H20 1.090, H21 1.096
O4: C3 1.418, C5 1.407
C5: O4 1.407, C6 1.491, H22 1.096, H23 1.099
C6: C5 1.491, C7 1.336, H24 1.084
C7: C6 1.336, C8 1.466, H25 1.083
C8: C7 1.466, C9 1.401, C16 1.399
C9: C8 1.401, C10 1.384, H26 1.081
C10: C9 1.384, C11 1.388, H27 1.078
C11: C10 1.388, N12 1.465, C15 1.386
N12: C11 1.465, O13 1.223, O14 1.224
O13: N12 1.223
O14: N12 1.224
C15: C11 1.386, C16 1.387, H28 1.079
C16: C8 1.399, C15 1.387, H29 1.082

Double bonds: C1=C2, C6=C7, N12=O13
Aromatic bonds: C8:C9, C8:C16, C9:C10, C10:C11, C11:C15, C15:C16

SMILES: C=CCOC/C=C/c1ccc([N+](=O)[O-])cc1

---

atom x y z
C1 -4.238 -2.221 -0.869
O2 -3.061 -1.524 -0.498
C3 -2.710 -1.691 0.802
C4 -1.569 -1.190 1.299
C5 -0.603 -0.454 0.518
C6 0.526 0.060 1.041
C7 1.556 0.811 0.323
C8 2.686 1.245 1.024
C9 3.696 1.959 0.392
C10 3.595 2.258 -0.961
C11 2.474 1.834 -1.673
C12 1.467 1.121 -1.040
H13 -4.441 -1.963 -1.903
H14 -4.094 -3.300 -0.784
H15 -5.082 -1.917 -0.248
H16 -3.411 -2.242 1.418
H17 -1.375 -1.353 2.350
H18 -0.827 -0.329 -0.534
H19 0.714 -0.088 2.100
H20 2.769 1.015 2.078
H21 4.559 2.284 0.956
H22 4.375 2.816 -1.457
H23 2.385 2.065 -2.725
H24 0.605 0.806 -1.610

Bonds of each atom but hydrogen, with their lengths:
C1: O2 1.417, H13 1.085, H14 1.092, H15 1.091
O2: C1 1.417, C3 1.357
C3: O2 1.357, C4 1.342, H16 1.084
C4: C3 1.342, C5 1.444, H17 1.081
C5: C4 1.444, C6 1.346, H18 1.083
C6: C5 1.346, C7 1.463, H19 1.086
C7: C6 1.463, C8 1.399, C12 1.401
C8: C7 1.399, C9 1.389, H20 1.082
C9: C8 1.389, C10 1.389, H21 1.081
C10: C9 1.389, C11 1.394, H22 1.080
C11: C10 1.394, C12 1.387, H23 1.081
C12: C7 1.401, C11 1.387, H24 1.080

Double bonds: C3=C4, C5=C6
Aromatic bonds: C7:C8, C7:C12, C8:C9, C9:C10, C10:C11, C11:C12

SMILES: CO/C=C\C=C\c1ccccc1

---

atom x y z
O1 -1.736 0.982 -0.097
C2 -1.239 0.770 -1.401
C3 0.104 0.040 -1.416
C4 0.040 -1.310 -0.781
C5 0.423 -1.640 0.462
C6 0.967 -0.741 1.476
N7 0.607 0.488 1.567
S8 1.371 1.413 2.774
H9 -0.985 0.974 0.512
H10 -1.987 0.188 -1.943
H11 -1.118 1.723 -1.926
H12 0.409 -0.071 -2.459
H13 0.846 0.661 -0.915
H14 -0.350 -2.112 -1.399
H15 0.371 -2.680 0.761
H16 1.684 -1.173 2.179
H17 0.593 2.485 2.605

Bonds of each atom but hydrogen, with their lengths:
O1: C2 1.412, H9 0.967
C2: O1 1.412, C3 1.529, H10 1.092, H11 1.095
C3: C2 1.529, C4 1.493, H12 1.092, H13 1.090
C4: C3 1.493, C5 1.342, H14 1.085
C5: C4 1.342, C6 1.460, H15 1.083
C6: C5 1.460, N7 1.284, H16 1.093
N7: C6 1.284, S8 1.702
S8: N7 1.702, H17 1.335

Double bonds: C4=C5, C6=N7

SMILES: OCC/C=C\C=N\S

---

atom x y z
C1 -1.197 3.081 -1.312
C2 -0.950 2.247 -0.303
C3 -1.056 0.755 -0.413
C4 -2.063 0.203 0.569
O5 -2.316 -1.142 0.252
C6 -3.171 -1.742 1.196
O7 0.188 0.136 -0.114
C8 1.129 0.274 -1.149
C9 2.406 -0.390 -0.769
C10 2.591 -1.035 0.378
C11 3.882 -1.686 0.728
F12 4.819 -1.537 -0.213
F13 4.384 -1.189 1.868
F14 3.726 -3.005 0.924
H15 -1.492 2.706 -2.284
H16 -1.117 4.151 -1.195
H17 -0.642 2.630 0.664
H18 -1.372 0.477 -1.426
H19 -2.986 0.793 0.512
H20 -1.657 0.294 1.585
H21 -2.719 -1.743 2.192
H22 -3.338 -2.766 0.877
H23 -4.132 -1.220 1.249
H24 0.745 -0.180 -2.073
H25 1.322 1.331 -1.368
H26 3.210 -0.326 -1.491
H27 1.809 -1.121 1.116

Bonds of each atom but hydrogen, with their lengths:
C1: C2 1.332, H15 1.083, H16 1.079
C2: C1 1.332, C3 1.500, H17 1.085
C3: C2 1.500, C4 1.511, O7 1.421, H18 1.097
C4: C3 1.511, O5 1.405, H19 1.097, H20 1.098
O5: C4 1.405, C6 1.408
C6: O5 1.408, H21 1.094, H22 1.085, H23 1.095
O7: C3 1.421, C8 1.406
C8: O7 1.406, C9 1.489, H24 1.099, H25 1.097
C9: C8 1.489, C10 1.329, H26 1.082
C10: C9 1.329, C11 1.488, H27 1.079
C11: C10 1.488, F12 1.336, F13 1.341, F14 1.343
F12: C11 1.336
F13: C11 1.341
F14: C11 1.343

Double bonds: C1=C2, C9=C10

SMILES: C=C[C@H](COC)OC/C=C/C(F)(F)F

---

atom x y z
C1 -0.268 -1.596 -2.287
C2 -0.186 -0.298 -2.005
C3 -0.537 0.308 -0.683
C4 -0.779 -0.623 0.503
C5 -0.568 0.280 1.723
C6 0.668 1.111 1.350
C7 1.903 0.390 1.649
N8 2.858 -0.218 1.883
C9 0.541 1.270 -0.186
O10 1.172 2.044 -0.849
H11 -0.604 -2.321 -1.559
H12 0.004 -1.967 -3.264
H13 0.157 0.401 -2.757
H14 -1.422 0.946 -0.814
H15 -0.031 -1.419 0.504
H16 -1.763 -1.083 0.488
H17 -0.436 -0.272 2.649
H18 -1.418 0.953 1.843
H19 0.713 2.093 1.816

Bonds of each atom but hydrogen, with their lengths:
C1: C2 1.331, H11 1.081, H12 1.080
C2: C1 1.331, C3 1.496, H13 1.082
C3: C2 1.496, C4 1.527, C9 1.528, H14 1.099
C4: C3 1.527, C5 1.532, H15 1.092, H16 1.086
C5: C4 1.532, C6 1.535, H17 1.086, H18 1.091
C6: C5 1.535, C7 1.461, C9 1.549, H19 1.088
C7: C6 1.461, N8 1.156
N8: C7 1.156
C9: C3 1.528, C6 1.549, O10 1.199
O10: C9 1.199

Double bonds: C1=C2, C9=O10
Triple bond: C7#N8

SMILES: C=C[C@H]1CC[C@@H](C#N)C1=O

---

atom x y z
C1 0.504 0.365 -3.554
C2 -0.411 1.531 -3.207
C3 0.291 2.584 -2.390
C4 -0.457 3.428 -1.411
C5 0.530 2.396 -0.901
C6 0.044 1.202 -0.202
C7 0.722 0.595 0.783
C8 0.303 -0.600 1.515
C9 -0.958 -1.194 1.355
C10 -1.307 -2.333 2.059
C11 -0.383 -2.885 2.938
N12 -0.745 -4.092 3.683
O13 -1.858 -4.564 3.495
O14 0.086 -4.556 4.451
C15 0.869 -2.327 3.130
C16 1.199 -1.184 2.417
H17 1.375 0.712 -4.112
H18 0.862 -0.127 -2.650
H19 -0.010 -0.376 -4.165
H20 -1.289 1.170 -2.668
H21 -0.790 1.993 -4.121
H22 1.111 3.072 -2.902
H23 -0.196 4.469 -1.300
H24 -1.506 3.203 -1.269
H25 1.468 2.784 -0.529
H26 -0.915 0.805 -0.518
H27 1.684 1.006 1.074
H28 -1.679 -0.760 0.678
H29 -2.274 -2.796 1.944
H30 1.557 -2.783 3.824
H31 2.173 -0.736 2.556

Bonds of each atom but hydrogen, with their lengths:
C1: C2 1.522, H17 1.091, H18 1.090, H19 1.089
C2: C1 1.522, C3 1.506, H20 1.092, H21 1.092
C3: C2 1.506, C4 1.493, C5 1.520, H22 1.083
C4: C3 1.493, C5 1.516, H23 1.079, H24 1.082
C5: C3 1.520, C4 1.516, C6 1.466, H25 1.081
C6: C5 1.466, C7 1.341, H26 1.085
C7: C6 1.341, C8 1.463, H27 1.086
C8: C7 1.463, C9 1.403, C16 1.399
C9: C8 1.403, C10 1.384, H28 1.080
C10: C9 1.384, C11 1.390, H29 1.078
C11: C10 1.390, N12 1.464, C15 1.384
N12: C11 1.464, O13 1.223, O14 1.223
O13: N12 1.223
O14: N12 1.223
C15: C11 1.384, C16 1.387, H30 1.078
C16: C8 1.399, C15 1.387, H31 1.081

Double bonds: C6=C7, N12=O13
Aromatic bonds: C8:C9, C8:C16, C9:C10, C10:C11, C11:C15, C15:C16

SMILES: CC[C@H]1C[C@H]1/C=C/c1ccc([N+](=O)[O-])cc1

---

atom x y z
O1 -2.307 -3.053 -1.006
C2 -2.723 -2.337 -0.127
C3 -2.171 -0.987 0.208
Si4 -3.307 0.327 -0.561
C5 -0.781 -0.752 -0.292
C6 0.130 -0.012 0.346
C7 1.506 0.247 -0.149
C8 2.025 1.708 -0.179
C9 3.412 1.180 0.245
C10 2.706 -0.087 0.774
H11 -3.597 -2.644 0.476
H12 -2.247 -0.839 1.289
H13 -4.719 0.045 -0.232
H14 -3.124 0.313 -2.022
H15 -2.923 1.636 -0.004
H16 -0.540 -1.210 -1.244
H17 -0.126 0.439 1.302
H18 1.648 -0.220 -1.125
H19 1.936 2.257 -1.113
H20 1.565 2.287 0.623
H21 3.991 1.773 0.948
H22 4.028 0.953 -0.623
H23 2.422 0.030 1.821
H24 3.192 -1.051 0.641

Bonds of each atom but hydrogen, with their lengths:
O1: C2 1.208
C2: O1 1.208, C3 1.496, H11 1.105
C3: C2 1.496, Si4 1.900, C5 1.496, H12 1.094
Si4: C3 1.900, H13 1.477, H14 1.472, H15 1.473
C5: C3 1.496, C6 1.336, H16 1.084
C6: C5 1.336, C7 1.485, H17 1.088
C7: C6 1.485, C8 1.551, C10 1.550, H18 1.091
C8: C7 1.551, C9 1.543, H19 1.087, H20 1.091
C9: C8 1.543, C10 1.544, H21 1.087, H22 1.088
C10: C7 1.550, C9 1.544, H23 1.091, H24 1.088

Double bonds: O1=C2, C5=C6

SMILES: O=C[C@H]([SiH3])/C=C/C1CCC1